# Calculated conformers of COc1cccc(Cl)c1CN[C@@H]1C[C@@H](/C=N\O)N[C@H]2CCN[C@@H]21 (gas phase, atoms numbered as in the SMILES, hydrogens last, ±0.1 kcal/mol)

conformer,shape,ΔE (kcal/mol)
1,C1-O2-C3-C4 -3°; C7-C9-C10-N11 -85°; C9-C10-N11-C12 -170°; C10-N11-C12-C13 -143°; C13-C14-C15-N16 175°; N11 on C12 axial; C15 on C14 equatorial; C20 on C19 equatorial; N22 on C23 equatorial; hydrogen bond O17-H···N18 1.83 Å,0.00
2,C1-O2-C3-C4 0°; C7-C9-C10-N11 72°; C9-C10-N11-C12 62°; C10-N11-C12-C13 -90°; C13-C14-C15-N16 72°; N11 on C12 axial; C15 on C14 equatorial; C20 on C19 equatorial; N22 on C23 equatorial; hydrogen bond N18-H···O17 2.16 Å,0.08
3,C1-O2-C3-C4 -3°; C7-C9-C10-N11 71°; C9-C10-N11-C12 60°; C10-N11-C12-C13 -136°; C13-C14-C15-N16 71°; N11 on C12 axial; C15 on C14 equatorial; C20 on C19 equatorial; N22 on C23 equatorial; hydrogen bond N18-H···O17 2.19 Å,1.03
4,C1-O2-C3-C4 1°; C7-C9-C10-N11 89°; C9-C10-N11-C12 177°; C10-N11-C12-C13 -164°; C13-C14-C15-N16 78°; N11 on C12 axial; C15 on C14 equatorial; C20 on C19 equatorial; N22 on C23 equatorial; hydrogen bond O17-H···N18 1.81 Å,1.07
5,C1-O2-C3-C4 -4°; C7-C9-C10-N11 75°; C9-C10-N11-C12 63°; C10-N11-C12-C13 -147°; C13-C14-C15-N16 -74°,2.73